Computed geometry (gas phase, Å, at the energy minimum)

O=C(CF)NCCO, C4H8FNO2

Rotational constants (GHz): 4.350, 1.139, 0.959

16
O=C(CF)NCCO C4H8FNO2
O 1.4494 -0.0238 -0.8670
C 0.2835 -0.3681 -1.0179
C -0.1990 -0.7032 -2.4117
F -1.5287 -1.0935 -2.4194
N -0.6254 -0.4707 -0.0413
C -0.3198 -0.2786 1.3726
C 0.1518 1.1255 1.7358
O 1.5330 1.3176 1.5616
H -0.0905 0.1754 -3.0431
H 0.4068 -1.5160 -2.8050
H -1.5441 -0.7748 -0.3111
H 0.4445 -0.9928 1.6820
H -1.2375 -0.5039 1.9127
H -0.4357 1.8555 1.1674
H -0.0489 1.2887 2.7944
H 1.7606 0.9629 0.6901

O=C(CO)NCBr, C3H6BrNO2

Rotational constants (GHz): 5.089, 0.651, 0.646

13
O=C(CO)NCBr C3H6BrNO2
O 0.2485 -1.4342 0.5680
C -0.2282 -0.4293 0.0808
C -1.7261 -0.1987 0.0741
O -2.3918 -1.3296 0.5497
N 0.5263 0.5477 -0.5041
C 1.9352 0.5489 -0.3814
Br 2.5591 1.5162 1.2180
H -1.9377 0.6740 0.7018
H -2.0520 0.0323 -0.9430
H -1.6986 -1.9254 0.8653
H 0.0705 1.4098 -0.7495
H 2.4046 1.0544 -1.2146
H 2.2902 -0.4662 -0.2650

O=C(CO)NCCc1ccccc1, C10H13NO2

Rotational constants (GHz): 1.475, 0.445, 0.378

26
O=C(CO)NCCc1ccccc1 C10H13NO2
O -1.6738 -0.9059 2.4710
C -1.5525 -1.2975 1.3193
C -2.7854 -1.5811 0.4761
O -3.9390 -1.2684 1.2009
N -0.3596 -1.5205 0.7315
C 0.8823 -1.1522 1.3852
C 1.1407 0.3569 1.3544
C 1.1617 0.8899 -0.0504
C 2.2988 0.7501 -0.8479
C 2.3017 1.1856 -2.1680
C 1.1615 1.7683 -2.7124
C 0.0233 1.9148 -1.9276
C 0.0257 1.4776 -0.6064
H -2.7816 -2.6367 0.1892
H -2.7365 -0.9836 -0.4394
H -3.6176 -1.0015 2.0747
H -0.3494 -1.6785 -0.2608
H 0.8317 -1.4966 2.4158
H 1.6883 -1.6841 0.8818
H 0.3616 0.8502 1.9348
H 2.0947 0.5496 1.8481
H 3.1915 0.3029 -0.4280
H 3.1935 1.0761 -2.7690
H 1.1629 2.1109 -3.7373
H -0.8645 2.3729 -2.3406
H -0.8598 1.6008 0.0049

O=C(CO)NCS, C3H7NO2S

Rotational constants (GHz): 5.470, 1.014, 0.964

14
O=C(CO)NCS C3H7NO2S
O 0.9658 -1.0400 -0.3482
C 0.4344 -0.1528 0.2998
C 1.2528 0.7122 1.2403
O 2.5942 0.3245 1.2050
N -0.8951 0.1041 0.2415
C -1.7095 -0.5569 -0.7452
S -1.5390 0.0946 -2.4346
H 0.8503 0.6148 2.2523
H 1.1475 1.7583 0.9361
H 2.6313 -0.4094 0.5755
H -1.2208 0.9770 0.6191
H -2.7557 -0.4392 -0.4803
H -1.4571 -1.6114 -0.7484
H -0.2991 -0.3758 -2.6128

O=C(CO)NCc1ccc(C(F)(F)F)cc1, C10H10F3NO2

Rotational constants (GHz): 1.242, 0.200, 0.187

26
O=C(CO)NCc1ccc(C(F)(F)F)cc1 C10H10F3NO2
O -0.9466 -2.5002 -1.6301
C -0.0358 -1.8722 -2.1491
C 1.1307 -2.6055 -2.7908
O 0.9670 -3.9852 -2.6462
N 0.0050 -0.5243 -2.2088
C -1.0126 0.3085 -1.5899
C -0.6527 0.7341 -0.1894
C -0.6031 -0.2149 0.8364
C -0.2587 0.1647 2.1227
C 0.0370 1.4999 2.3956
C 0.3836 1.8855 3.8024
F -0.6617 1.7297 4.6270
F 0.7752 3.1587 3.8990
F 1.3731 1.1265 4.2917
C -0.0108 2.4506 1.3883
C -0.3551 2.0611 0.0963
H 2.0595 -2.2793 -2.3133
H 1.1818 -2.3312 -3.8484
H 0.1208 -4.0921 -2.1888
H 0.8438 -0.0900 -2.5513
H -1.1718 1.1838 -2.2177
H -1.9289 -0.2782 -1.5820
H -0.8407 -1.2471 0.6156
H -0.2224 -0.5679 2.9165
H 0.2179 3.4827 1.6056
H -0.3946 2.8022 -0.6913

O=C(CO)NCc1ccccc1, C9H11NO2

Rotational constants (GHz): 2.254, 0.447, 0.413

23
O=C(CO)NCc1ccccc1 C9H11NO2
O 1.3686 -1.5012 -1.7230
C 1.0943 -1.8893 -0.5969
C 0.7151 -3.3434 -0.3657
O 0.6848 -4.0278 -1.5834
N 1.1244 -1.1019 0.4976
C 1.4016 0.3240 0.4212
C 0.1508 1.1609 0.3501
C -0.2255 1.9710 1.4170
C -1.3913 2.7298 1.3531
C -2.1892 2.6796 0.2176
C -1.8183 1.8706 -0.8540
C -0.6547 1.1163 -0.7900
H -0.2647 -3.3851 0.1188
H 1.4458 -3.7935 0.3126
H 0.9639 -3.3760 -2.2426
H 0.7554 -1.4731 1.3555
H 1.9930 0.6068 1.2909
H 2.0097 0.4699 -0.4687
H 0.3973 2.0138 2.3017
H -1.6730 3.3567 2.1871
H -3.0935 3.2687 0.1641
H -2.4350 1.8331 -1.7408
H -0.3596 0.4903 -1.6221